## Proton affinities (computed, gas phase, 298.15 K, ±0.5 kcal/mol)

### CNC1(C=O)CCSC1

ion formed,atom,proton affinity (kcal/mol)
C[NH2+]C1(C=O)CCSC1,N,224.3

### Sc1ncno1

ion formed,atom,proton affinity (kcal/mol)
Sc1[nH+]cno1,N,199.8
Sc1nc[nH+]o1,N,194.0
[SH2+]c1ncno1,S,160.3

### CC(=O)NCNC(=O)C(N)S

ion formed,atom,proton affinity (kcal/mol)
CC(=O)NCNC(=O)C([NH3+])S,N,226.4
CC(=O)NCNC(=[OH+])C(N)S,O,224.5
CC(=[OH+])NCNC(=O)C(N)S,O,224.2

### CCOC1CCCC1C(=O)Nc1ccncn1

ion formed,atom,proton affinity (kcal/mol)
CCOC1CCCC1C(=O)Nc1ccnc[nH+]1,N,228.6
CCOC1CCCC1C(=O)Nc1cc[nH+]cn1,N,228.1
CCOC1CCCC1C(=[OH+])Nc1ccncn1,O,222.2

### CS(=O)(=O)COCC(=O)O

ion formed,atom,proton affinity (kcal/mol)
CS(=O)(=[OH+])COCC(=O)O,O,204.2
CS(=O)(=O)COCC(O)=[OH+],O,203.7
CS(=O)(=O)C[OH+]CC(=O)O,O,185.1

### CCC(C)OC(F)(F)F

ion formed,atom,proton affinity (kcal/mol)
CCC(C)[OH+]C(F)(F)F,O,171.6

### O=[N+]([O-])c1cccc(NCc2ccccc2)c1

ion formed,atom,proton affinity (kcal/mol)
O=[N+]([O-])c1cccc([NH2+]Cc2ccccc2)c1,N,213.8